Reaction thermochemistry (calculated, gas phase, 298.15 K, ±0.6 kcal/mol)

| reaction | type | ΔH (kcal/mol) | Gibbs energy of reaction (kcal/mol) | log10 K |
| --- | --- | --- | --- | --- |
| NNc1nnc(Br)o1 + Cl ⇌ NNc1nnc(Cl)o1 + Br | exchange of bromine for chlorine | 0.7 | 0.8 | -0.6 |